Isomers, computed (gas phase, 298.15 K)

**C13H23N5O2S2Si (±1.4 kJ/mol)**

isomer                                                       relative enthalpy (kJ/mol)
C[C@@](N)(NS(=O)(=O)c1cccnn1)[Si](C)(C)[C@]12CC[C@H]1NCS2    0
C[C@@](N)(NS(=O)(=O)c1cccnn1)[Si](C)(C)[C@@]12CC[C@@H]1NCS2  2

**C8H12O2 (±0.8 kJ/mol)**

isomer              relative enthalpy (kJ/mol)
O=CC/C(O)=C/C1CCC1  0
O=CC/C(O)=C\C1CCC1  7

**C16H29N3 (±3 kJ/mol)**

isomer                                                     relative enthalpy (kJ/mol)
C1CN[C@@H]2[C@H](C1)CCC[C@@H]2CC[N@@]1[C@@H]2CCCN[C@@H]21  0
C=C(/N=C/[C@@H]1CCCC[C@H](CC(C)C)[C@@H]1N)[C@H]1CN1        67

**C10H13ClN6O (±3 kJ/mol)**

isomer                                    relative enthalpy (kJ/mol)
CN[C@@H](Cl)c1nc2nncnc2nc1CCCO            0
NCn1nc(Cl)cc1NCOCc1cnccn1                 3
CC(C)[C@@H](Cc1ccn[nH]1)/N=C(\Cl)c1nnon1  181

**C13H15N7O2S (±4 kJ/mol)**

isomer                                    relative enthalpy (kJ/mol)
CCc1nc(CN)ncc1NS(=O)(=O)c1c[nH]c2cncnc12  0
CN(C)Cc1ccc(NC(=O)N(C)c2nnon2)c2sncc12    199
O=S(=O)(Nc1ccnnn1)C1(/C=N/c2cncnc2)CCCC1  225

**C9H11FO2S (±1 kJ/mol)**

isomer                         relative enthalpy (kJ/mol)
C[S@@](=O)[C@@H](F)COc1ccccc1  0
C[S@@](=O)[C@H](F)COc1ccccc1   3